Reaction thermochemistry, computed (isolated molecules, 298.15 K, ±0.4 kcal/mol)

| reaction | ΔH (kcal/mol) | Gibbs energy of reaction (kcal/mol) |
| --- | --- | --- |
| C=NCS + chlorine (ClCl) ⇌ C=NC(S)Cl + hydrogen chloride (Cl) | -29.5 | -28.7 |
| C=NCS + hydrogen ([H][H]) ⇌ CNCS | -26.3 | -17.5 |